Bonds broken and formed (calculated, gas phase, 298.15 K, bond dissociation enthalpies in kcal/mol, ±0.5 kcal/mol):

CN=CCOC(C)=O + hydrogen peroxide, OO -> CC(=O)OCC=NO + methanol, CO: ΔH -28.9 kcal/mol
  broken: N-C in CN=CCOC(C)=O 75.2, O-O in hydrogen peroxide, OO 50.1
  formed: N-O in CC(=O)OCC=NO 62.4, C-O in methanol, CO 91.8

CN=CCOC(F)(F)F + hydrogen chloride, Cl -> chloromethane, CCl + N=CCOC(F)(F)F: ΔH 4.0 kcal/mol
  broken: C-N in CN=CCOC(F)(F)F 76.5, Cl-H in hydrogen chloride, Cl 103.0
  formed: C-Cl in chloromethane, CCl 83.6, N-H in N=CCOC(F)(F)F 91.9